Computed reaction enthalpies from bond strengths (isolated molecules, 298.15 K, bond dissociation enthalpies in kJ/mol, ±2 kJ/mol)

CC(C)(C)CC(=O)CO + hydrogen fluoride (F) → OCF + CC(C)(C)CC=O
Broken: C-C in CC(C)(C)CC(=O)CO 342.0, F-H in hydrogen fluoride (F) 570.3
Formed: C-F in OCF 487.8, C-H in CC(C)(C)CC=O 368.8
ΔH = 912.3 - 856.6 = 55.7 kJ/mol